## Calculated tautomeric equilibria (gas phase, 298.15 K, ±0.018 eV)

tautomer A,tautomer B,ΔH (A to B) (eV),ΔG (A to B) (eV),B at equilibrium (%)
N=C(O)c1coc(C2CC2)n1,NC(=O)c1coc(C2CC2)n1,-0.531,-0.550,>99
N=C(O)c1coc(CO)n1,NC(=O)c1coc(CO)n1,-0.528,-0.551,>99
N=C(O)c1coc(Cl)n1,NC(=O)c1coc(Cl)n1,-0.544,-0.561,>99
N=C(O)c1coc(F)n1,NC(=O)c1coc(F)n1,-0.541,-0.558,>99
N=C(O)c1coc(=N)[nH]1,NC(=O)c1coc(N)n1,-1.184,-1.183,>99
N=c1[nH]c(C(N)=O)co1,NC(=O)c1coc(N)n1,-0.529,-0.508,>99
N=C(O)c1coc(N)n1,NC(=O)c1coc(N)n1,-0.530,-0.550,>99
N=C(O)c1coc(=O)[nH]1,NC(=O)c1coc(O)n1,-0.214,-0.226,>99
N=C(O)c1coc(O)n1,NC(=O)c1coc(O)n1,-0.526,-0.546,>99